Heats of reaction, calculated (isolated molecules, 298.15 K, ±0.4 to 0.7 kcal/mol):

reaction: heat of reaction (kcal/mol) | Gibbs energy of reaction (kcal/mol)
O=C(CB(O)O)OO + [H][H] (hydrogen) = O=C(O)CB(O)O + O (water): -81.5 | -84.1
O=C(CB(O)O)OO + ClCl (chlorine) = O=C(OO)C(Cl)B(O)O + Cl (hydrogen chloride): -22.3 | -22.1
O=C(CB(O)O)OO + C (methane) = CCB(O)O + O=COO (performic acid): 13.1 | 10.5
O=C(CB(O)O)OO + C (methane) = CB(O)O + CC(=O)OO (peracetic acid): 2.2 | -1.3
C=CNCC(=O)O + O (water) = O=C(O)CNCCO: -4.5 | 7.3
C=CNCC(=O)O + Br (hydrogen bromide) = CC(Br)NCC(=O)O: -18.0 | -7.3
C=CNCC(=O)O + Cl (hydrogen chloride) = O=C(O)CNCCCl: -8.9 | 1.7
C=CNCC(=O)O + C (methane) = C=CNC + CC(=O)O (acetic acid): 3.4 | 0.9
OCOO = O=COO (performic acid) + [H][H] (hydrogen): 6.2 | -1.9
OCOO + ClCl (chlorine) = OOC(O)Cl + Cl (hydrogen chloride): -32.9 | -32.1
OCOO + CSC (dimethyl sulfide) = OCO + CS(C)=O (dimethyl sulfoxide): -45.6 | -44.9
OCOO + [H][H] (hydrogen) = OCO + O (water): -76.1 | -78.0
COC(N)CCN + C (methane) = CCN (ethylamine) + COC(C)N: 3.0 | 0.7
COC(N)CCN + ClCl (chlorine) = NCCC(N)OCCl + Cl (hydrogen chloride): -32.8 | -32.1
COC(N)CCN + C (methane) = CCC(N)OC + CN (methylamine): 4.4 | 2.2
COC(N)CCN + ClCl (chlorine) = COC(N)CC(N)Cl + Cl (hydrogen chloride): -37.0 | -36.5
CP(C)C1CCCO1 + ClCl (chlorine) = CP(CCl)C1CCCO1 + Cl (hydrogen chloride): -26.6 | -26.3
CP(C)C1CCCO1 + ClCl (chlorine) = CP(C)C1OCCC1Cl + Cl (hydrogen chloride): -30.1 | -29.7
C#CCN=CC=CO + C (methane) = C#CC (propyne) + CN=CC=CO: 0.1 | -0.9
C#CCN=CC=CO + Cl (hydrogen chloride) = C#CCN=CCC(O)Cl: -6.0 | 4.3
C#CCN=CC=CO + BrBr (bromine) = C#CCN=CC(Br)C(O)Br: -17.3 | -6.2
C#CCN=CC=CO + O (water) = C#CCN=CCC(O)O: -5.4 | 5.3
CSC1CC1 (methylthiocyclopropane) + [H][H] (hydrogen) = CSC(C)C: -37.7 | -29.9
CSC1CC1 (methylthiocyclopropane) + ClCl (chlorine) = CSC1CC1Cl + Cl (hydrogen chloride): -28.1 | -27.8
CSC1CC1 (methylthiocyclopropane) + OO (hydrogen peroxide) = CS(=O)C1CC1 (methylsulfinylcyclopropane) + O (water): -53.1 | -51.4
CSC1CC1 (methylthiocyclopropane) + ClCl (chlorine) = ClCSC1CC1 + Cl (hydrogen chloride): -27.7 | -27.2
O=C(CF)CBr + ClCl (chlorine) = O=C(CBr)C(F)Cl + Cl (hydrogen chloride): -26.9 | -26.2
O=C(CF)CBr + CN (methylamine) = CN=C(CF)CBr + O (water): -2.3 | -1.2
O=C(CF)CBr + Cl (hydrogen chloride) = O=C(CF)CCl + Br (hydrogen bromide): 3.0 | 2.9
O=C(CF)CBr + C (methane) = CCF + O=CCBr: 5.0 | 2.9
CCc1cocc1C + ClCl (chlorine) = CCc1coc(Cl)c1C + Cl (hydrogen chloride): -27.8 | -27.4
CCc1cocc1C + C (methane) = CC (ethane) + Cc1cocc1C: 2.2 | 1.8
CCc1cocc1C + O[N+](=O)[O-] (nitric acid) = CCc1coc([N+](=O)[O-])c1C + O (water): -27.4 | -25.9
CCc1cocc1C + ClCl (chlorine) = CCc1c(C)coc1Cl + Cl (hydrogen chloride): -27.9 | -27.5
O=C(O)c1cscn1 + C (methane) = Cc1cscn1 + O=CO (formic acid): 7.3 | 4.8
O=C(O)c1cscn1 + CN (methylamine) = CNC(=O)c1cscn1 + O (water): -10.4 | -10.1
O=C(O)c1cscn1 + CO (methanol) = COC(=O)c1cscn1 + O (water): -3.6 | -2.7
O=C(O)c1cscn1 + O[N+](=O)[O-] (nitric acid) = O=C(O)c1csc([N+](=O)[O-])n1 + O (water): -21.4 | -20.2
C=COC(C=C)[N+](=O)[O-] + Cl (hydrogen chloride) = C=COC(CCCl)[N+](=O)[O-]: -17.0 | -6.1
C=COC(C=C)[N+](=O)[O-] + O (water) = C=CC(OCCO)[N+](=O)[O-]: -7.9 | 3.1
C=COC(C=C)[N+](=O)[O-] + 3 [H][H] (hydrogen) = C=COC(N)C=C + 2 O (water): -110.1 | -106.2
C=COC(C=C)[N+](=O)[O-] + C=CC=C (1,3-butadiene) = C=COC(C1CC=CCC1)[N+](=O)[O-]: -42.6 | -27.5
CCC(F)Br + Cl (hydrogen chloride) = CCC(F)Cl + Br (hydrogen bromide): 0.6 | 0.6
CCC(F)Br + C (methane) = CC (ethane) + CC(F)Br: 2.7 | 2.0
CCC(F)Br + ClCl (chlorine) = CC(Cl)C(F)Br + Cl (hydrogen chloride): -28.4 | -27.7
CCC(F)Br = CC=CF + Br (hydrogen bromide): 16.7 | 5.9